**Effects of one substituent (computed, gas phase, 298.15 K, from a machine-learned potential, ±1.8 kJ/mol)**

Bond dissociation enthalpy:

substituent: molecule, product, bond dissociation enthalpy (kJ/mol)
H: CCCCF, CC[CH]CF + [H], 417.8
vinyl: C=CC(C)CCF, C=CC(C)[CH]CF + [H], 419.9
dimethoxyphosphoryl: COP(=O)(OC)C(C)CCF, COP(=O)(OC)C(C)[CH]CF + [H], 413.2
peroxycarboxy: CC(CCF)C(=O)OO, CC([CH]CF)C(=O)OO + [H], 424.7
cyclopropyl: CC(CCF)C1CC1, CC([CH]CF)C1CC1 + [H], 418.8
ethyl: CCC(C)CCF, CCC(C)[CH]CF + [H], 413.5
benzyl: CC(CCF)Cc1ccccc1, CC([CH]CF)Cc1ccccc1 + [H], 416.9
acetoxy: CC(=O)OC(C)CCF, CC(=O)OC(C)[CH]CF + [H], 425.4
acetyl: CC(=O)C(C)CCF, CC(=O)C(C)[CH]CF + [H], 419.8
bromo: CC(Br)CCF, CC(Br)[CH]CF + [H], 410.1
phenyl: CC(CCF)c1ccccc1, CC([CH]CF)c1ccccc1 + [H], 420.5
nitro: CC(CCF)[N+](=O)[O-], CC([CH]CF)[N+](=O)[O-] + [H], 425.9
methoxy: COC(C)CCF, COC(C)[CH]CF + [H], 424.2
mercapto: CC(S)CCF, CC(S)[CH]CF + [H], 414.3
tert-butyl: CC(CCF)C(C)(C)C, CC([CH]CF)C(C)(C)C + [H], 413.5
fluoro: CC(F)CCF, CC(F)[CH]CF + [H], 427.4
trifluoromethyl: CC(CCF)C(F)(F)F, CC([CH]CF)C(F)(F)F + [H], 420.7
formyl: CC(C=O)CCF, CC([CH]CF)C=O + [H], 420.1
methoxycarbonyl: COC(=O)C(C)CCF, COC(=O)C(C)[CH]CF + [H], 424.0
methylsulfonyl: CC(CCF)S(C)(=O)=O, CC([CH]CF)S(C)(=O)=O + [H], 411.8

methylthio: CSC(C)CF, C[CH]SC + [CH2]F, 354.5
methoxycarbonyl: COC(=O)C(C)CF, C[CH]C(=O)OC + [CH2]F, 351.2
dimethylamino: CC(CF)N(C)C, C[CH]N(C)C + [CH2]F, 343.7
cyclopropyl: CC(CF)C1CC1, C[CH]C1CC1 + [CH2]F, 373.8
fluoro: CC(F)CF, C[CH]F + [CH2]F, 383.9
acetoxy: CC(=O)OC(C)CF, C[CH]OC(C)=O + [CH2]F, 377.2
ethyl: CCC(C)CF, C[CH]CC + [CH2]F, 377.8
cyano: CC(C#N)CF, C[CH]C#N + [CH2]F, 344.5
bromo: CC(Br)CF, C[CH]Br + [CH2]F, 379.8
amino: CC(N)CF, C[CH]N + [CH2]F, 359.7
hydroxymethyl: CC(CO)CF, C[CH]CO + [CH2]F, 382.4
methylsulfonyl: CC(CF)S(C)(=O)=O, C[CH]S(C)(=O)=O + [CH2]F, 382.8
phenyl: CC(CF)c1ccccc1, C[CH]c1ccccc1 + [CH2]F, 330.5
azido: CC(CF)N=[N+]=[N-], C[CH]N=[N+]=[N-] + [CH2]F, 345.4
methyl: CC(C)CF, C[CH]C + [CH2]F, 378.4
nitro: CC(CF)[N+](=O)[O-], C[CH][N+](=O)[O-] + [CH2]F, 363.2
vinyl: C=CC(C)CF, C=C[CH]C + [CH2]F, 318.7
carbamoyl: CC(CF)C(N)=O, C[CH]C(N)=O + [CH2]F, 357.1
hydroxy: CC(O)CF, C[CH]O + [CH2]F, 375.1
chloro: CC(Cl)CF, C[CH]Cl + [CH2]F, 374.9

Condensation of the acid with methylamine with CN:

substituent: molecule, product, reaction enthalpy (kJ/mol)
phenyl: O=C(O)C(C(=O)O)c1ccccc1, CNC(=O)C(C(=O)O)c1ccccc1 + O, -43.1
4-(trifluoromethyl)phenyl: O=C(O)C(C(=O)O)c1ccc(C(F)(F)F)cc1, CNC(=O)C(C(=O)O)c1ccc(C(F)(F)F)cc1 + O, -43.8
oxiranyl: O=C(O)C(C(=O)O)C1CO1, CNC(=O)C(C(=O)O)C1CO1 + O, -51.9
hydroxy: O=C(O)C(O)C(=O)O, CNC(=O)C(O)C(=O)O + O, -55.5
propynyl: CC#CC(C(=O)O)C(=O)O, CC#CC(C(=O)O)C(=O)NC + O, -57.2
nitro: O=C(O)C(C(=O)O)[N+](=O)[O-], CNC(=O)C(C(=O)O)[N+](=O)[O-] + O, -52.4
4-methoxyphenyl: COc1ccc(C(C(=O)O)C(=O)O)cc1, CNC(=O)C(C(=O)O)c1ccc(OC)cc1 + O, -44.5
isopropyl: CC(C)C(C(=O)O)C(=O)O, CNC(=O)C(C(=O)O)C(C)C + O, -42.0
H: malonic acid (O=C(O)CC(=O)O), CNC(=O)CC(=O)O + O, -40.5
fluoro: O=C(O)C(F)C(=O)O, CNC(=O)C(F)C(=O)O + O, -51.3
phenoxy: O=C(O)C(Oc1ccccc1)C(=O)O, CNC(=O)C(Oc1ccccc1)C(=O)O + O, -55.4
trimethylsilyl: C[Si](C)(C)C(C(=O)O)C(=O)O, CNC(=O)C(C(=O)O)[Si](C)(C)C + O, -38.2
fluoromethyl: O=C(O)C(CF)C(=O)O, CNC(=O)C(CF)C(=O)O + O, -50.2
hydroxymethyl: O=C(O)C(CO)C(=O)O, CNC(=O)C(CO)C(=O)O + O, -52.8
methyl: CC(C(=O)O)C(=O)O, CNC(=O)C(C)C(=O)O + O, -40.8
2-thienyl: O=C(O)C(C(=O)O)c1cccs1, CNC(=O)C(C(=O)O)c1cccs1 + O, -46.7
acetoxy: CC(=O)OC(C(=O)O)C(=O)O, CNC(=O)C(OC(C)=O)C(=O)O + O, -60.2
methylthio: CSC(C(=O)O)C(=O)O, CNC(=O)C(SC)C(=O)O + O, -45.0
acetyl: CC(=O)C(C(=O)O)C(=O)O, CNC(=O)C(C(C)=O)C(=O)O + O, -48.3
mercapto: O=C(O)C(S)C(=O)O, CNC(=O)C(S)C(=O)O + O, -45.4